Computed positions (Å), a relaxed molecule. Atoms in no particular order

atom x y z
C1 -1.638 0.298 -0.159
C2 -0.181 -1.544 0.623
H3 0.075 0.591 -2.881
H4 1.628 -1.340 -2.065
H5 1.510 0.521 1.185
H6 -2.024 0.924 -0.954
H7 -2.633 -0.937 2.701
H8 2.288 -1.268 -0.425
C9 0.479 1.173 -2.050
Br10 -1.044 0.700 3.593
C11 0.807 0.274 -0.857
C12 -0.457 -0.567 -0.480
H13 0.471 1.827 0.626
H14 2.135 1.715 0.042
H15 -3.074 1.001 1.205
H16 -0.697 -1.141 -1.384
C17 -0.770 -1.509 1.820
H18 2.790 -0.086 -1.624
H19 -0.243 1.945 -1.788
H20 1.384 1.672 -2.397
H21 0.541 -2.325 0.424
C22 1.255 1.134 0.321
C23 1.940 -0.666 -1.263
H24 -0.516 -2.237 2.579
C25 -2.233 0.342 1.034
C26 -1.792 -0.496 2.174

Bonds of each atom but hydrogen, with their lengths:
C1: H6 1.083, C12 1.499, C25 1.334
C2: C12 1.499, C17 1.335, H21 1.082
C9: H3 1.092, C11 1.529, H19 1.089, H20 1.090
Br10: C26 2.001
C11: C9 1.529, C12 1.564, C22 1.526, C23 1.527
C12: C1 1.499, C2 1.499, C11 1.564, H16 1.097
C17: C2 1.335, H24 1.082, C26 1.482
C22: H5 1.090, C11 1.526, H13 1.090, H14 1.091
C23: H4 1.093, H8 1.089, C11 1.527, H18 1.091
C25: C1 1.334, H15 1.082, C26 1.482
C26: H7 1.086, Br10 2.001, C17 1.482, C25 1.482

Double bonds: C1=C25, C2=C17

C26 [C@H]: H7, Br10, C17 anticlockwise seen from C25

SMILES: CC(C)(C)[C@@H]1C=C[C@H](Br)C=C1

Atoms in the order of the SMILES: C23, C11, C9, C22, C12, C1, C25, C26, Br10, C17, C2